Computed positions (Å), displacements from the relaxed shape (Å), forces (meV/Å, ±9) and work on the way back, half of force times distance (meV), a distorted molecule. Atoms in the order of the SMILES, hydrogens last

# O=[N+]([O-])c1ccc(-c2ncccn2)cc1

22
positions, displacements, forces, work
O 3.507 1.154 -3.372 0.000 0.000 0.000 34 5 -28 0
N 2.829 1.880 -2.661 0.000 0.000 0.000 -49 -24 44 0
O 2.891 3.101 -2.651 0.000 0.000 0.000 13 2 -13 0
C 1.869 1.240 -1.753 0.000 0.000 0.000 58 -53 -70 0
C 1.789 -0.144 -1.733 0.000 0.000 0.000 108 38 -95 0
C 0.879 -0.743 -0.875 0.000 0.000 0.000 17 239 -16 0
C 0.063 0.038 -0.054 0.000 0.000 0.000 1731 -1037 -1740 0
C -0.911 -0.607 0.860 0.000 0.000 0.000 4705 -1270 -4623 0
N -0.967 -1.944 0.846 0.000 0.000 0.000 -1317 -1891 1175 0
C -1.847 -2.511 1.669 0.000 0.000 0.000 1531 -110 -1491 0
C -2.670 -1.769 2.503 0.000 0.000 0.000 -92 2460 218 0
C -2.529 -0.391 2.438 0.000 0.000 0.000 1622 1063 -1513 0
N -1.395 0.376 1.381 0.261 0.177 -0.243 -9147 4 8879 2272
C 0.165 1.430 -0.097 0.000 0.000 0.000 374 322 -358 0
C 1.072 2.041 -0.950 0.000 0.000 0.000 -10 -86 17 0
H 2.429 -0.725 -2.377 0.000 0.000 0.000 16 9 -15 0
H 0.790 -1.817 -0.833 0.000 0.000 0.000 1 -16 2 0
H -1.890 -3.592 1.655 0.000 0.000 0.000 25 -5 -22 0
H -3.380 -2.238 3.166 0.000 0.000 0.000 -57 75 59 0
H -3.130 0.264 3.055 0.000 0.000 0.000 216 186 -198 0
H -0.471 2.023 0.542 0.000 0.000 0.000 231 97 -221 0
H 1.169 3.114 -1.002 0.000 0.000 0.000 -9 -10 7 0

Sum of the work: 2272 meV. Energy above the relaxed shape: 2886 meV